**Conformers (computed, isolated molecules, atoms numbered as in the SMILES, hydrogens last, ±0.4 kJ/mol)**

CN[C@@H](CN[C@@]12CCCC[C@H]1[C@@H](C(N)=O)CCO2)n1cnnn1:

{"conformer": "1", "shape": "C1-N2-C3-C4 162°; N2-C3-C4-N5 -57°; C3-C4-N5-C6 -107°; C4-N5-C6-C7 66°; C11-C12-C13-N14 -110°; N5 on C6 axial; O18 on C6 equatorial; C12 on C11 equatorial; N5 on C6 axial; C7 on C6 equatorial; C10 on C11 equatorial; C13 on C12 axial; hydrogen bond N5-H···O15 1.87 Å", "delta_e_kj_per_mol": 0.0}
{"conformer": "2", "shape": "C1-N2-C3-C4 179°; N2-C3-C4-N5 -177°; C3-C4-N5-C6 -161°; C4-N5-C6-C7 74°; C11-C12-C13-N14 -106°; hydrogen bond N5-H···O15 1.96 Å", "delta_e_kj_per_mol": 10.8}
{"conformer": "3", "shape": "C1-N2-C3-C4 67°; N2-C3-C4-N5 166°; C3-C4-N5-C6 169°; C4-N5-C6-C7 48°; C11-C12-C13-N14 -80°; N5 on C6 axial; O18 on C6 equatorial; C12 on C11 equatorial; N5 on C6 axial; C7 on C6 equatorial; C10 on C11 equatorial; C13 on C12 axial; hydrogen bond N5-H···O15 2.03 Å", "delta_e_kj_per_mol": 13.2}
{"conformer": "4", "shape": "C1-N2-C3-C4 167°; N2-C3-C4-N5 -70°; C3-C4-N5-C6 175°; C4-N5-C6-C7 68°; C11-C12-C13-N14 -104°; N5 on C6 axial; O18 on C6 equatorial; C12 on C11 equatorial; N5 on C6 axial; C7 on C6 equatorial; C10 on C11 equatorial; C13 on C12 axial; hydrogen bond N2-H···O15 2.24 Å; hydrogen bond N5-H···O15 1.90 Å", "delta_e_kj_per_mol": 13.9}
{"conformer": "5", "shape": "C1-N2-C3-C4 171°; N2-C3-C4-N5 -71°; C3-C4-N5-C6 157°; C4-N5-C6-C7 64°; C11-C12-C13-N14 -102°; hydrogen bond N5-H···O15 2.07 Å", "delta_e_kj_per_mol": 23.0}

COc1ccnc(C)n1:

{"conformer": "1", "shape": "C1-O2-C3-C4 179°", "delta_e_kj_per_mol": 0.0}
{"conformer": "2", "shape": "C1-O2-C3-C4 0°", "delta_e_kj_per_mol": 16.2}

C=C[C@@H](OC/C=C/c1ccncc1)C(C)(C)C:

{"conformer": "1", "shape": "C1-C2-C3-O4 123°; C2-C3-O4-C5 -70°; C3-O4-C5-C6 -68°; O4-C5-C6-C7 124°; C6-C7-C8-C9 -10°", "delta_e_kj_per_mol": 0.0}
{"conformer": "2", "shape": "C1-C2-C3-O4 123°; C2-C3-O4-C5 -72°; C3-O4-C5-C6 -71°; O4-C5-C6-C7 124°; C6-C7-C8-C9 -176°", "delta_e_kj_per_mol": 0.0}
{"conformer": "3", "shape": "C1-C2-C3-O4 125°; C2-C3-O4-C5 -69°; C3-O4-C5-C6 -176°; O4-C5-C6-C7 2°; C6-C7-C8-C9 -165°", "delta_e_kj_per_mol": 1.1}
{"conformer": "4", "shape": "C1-C2-C3-O4 121°; C2-C3-O4-C5 -75°; C3-O4-C5-C6 172°; O4-C5-C6-C7 123°; C6-C7-C8-C9 169°", "delta_e_kj_per_mol": 3.6}
{"conformer": "5", "shape": "C1-C2-C3-O4 122°; C2-C3-O4-C5 -72°; C3-O4-C5-C6 174°; O4-C5-C6-C7 127°; C6-C7-C8-C9 -166°", "delta_e_kj_per_mol": 3.8}